Geometry of CC(=O)O[C@@H]([SiH3])CP(C)C, C6H15O2PSi (calculated, isolated molecules, Å, at the energy minimum)

Rotational constants (GHz): 1.034, 0.723, 0.515

25
C6H15O2PSi
H -2.603 -2.438 -0.300
C -0.535 3.275 -0.974
C 0.337 2.117 -0.599
H 0.618 -1.979 -2.758
H -1.957 -2.973 -1.849
O 1.243 1.684 -1.264
C 0.623 0.379 1.005
H 1.202 -2.452 -1.151
H -0.028 3.886 -1.713
Si 1.018 0.596 2.838
H -1.210 -0.708 1.308
H -0.799 3.861 -0.099
H 1.513 -0.814 -1.787
H 0.213 -1.725 1.067
H 1.716 -0.615 3.315
C 0.793 -1.629 -1.741
H -0.241 0.763 3.590
H 1.879 1.777 3.030
C -0.288 -0.811 0.729
H -1.080 -3.350 -0.354
O -0.041 1.599 0.589
H -1.451 2.876 -1.407
P -0.785 -1.005 -1.046
C -1.684 -2.597 -0.864
H 1.548 0.284 0.433